Reaction energies, calculated (isolated molecules, 298.15 K, ±3 kJ/mol):

reaction: type; heat of reaction (kJ/mol); ΔG (kJ/mol); log10 K
- FC(F)C1CNC(Cl)OC1 + hydrogen chloride (Cl) = FC(F)C1CNCOC1 + chlorine (ClCl): reverse of the chlorination of a saturated carbon; 124.3; 122.2; -21.4
- FC(F)C1COCNC1Cl + hydrogen chloride (Cl) = FC(F)C1CNCOC1 + chlorine (ClCl): reverse of the chlorination of a saturated carbon; 134.5; 131.3; -23.0
- methyl acetate (COC(C)=O) + COCSC = COCSCC(=O)OC + methane (C): reverse of the exchange of groups with methane; -5.8; 9.7; -1.7
- COCS(=O)CC(=O)OC + water (O) = COCSCC(=O)OC + hydrogen peroxide (OO): reverse of the oxidation of the sulfur atom with hydrogen peroxide; 202.2; 198.3; -34.7
- acrolein (C=CC=O) + CCSC = CSCC=CC=O + methane (C): reverse of the exchange of groups with methane; -28.1; -20.2; 3.5
- CN=CC=CCSC + water (O) = CSCC=CC=O + methylamine (CN): reverse of the imine formation with methylamine; 16.5; 9.4; -1.6
- neopentane (CC(C)(C)C) + CS(=O)(=O)CNS(C)(=O)=O = CC(C)(C)CS(=O)(=O)NCS(C)(=O)=O + methane (C): reverse of the exchange of groups with methane; -6.2; -0.1; 0.0
- ethane (CC) + CC(C)CS(=O)(=O)NCS(C)(=O)=O = CC(C)(C)CS(=O)(=O)NCS(C)(=O)=O + methane (C): reverse of the exchange of groups with methane; -16.5; -10.2; 1.8
- Nc1nnc([N+](=O)[O-])cc1Cl + hydrogen chloride (Cl) = Nc1ccc([N+](=O)[O-])nn1 + chlorine (ClCl): reverse of the chlorination of the aromatic ring; 119.2; 116.8; -20.5
- Nc1nnc([N+](=O)[O-])cc1[N+](=O)[O-] + water (O) = Nc1ccc([N+](=O)[O-])nn1 + nitric acid (O[N+](=O)[O-]): reverse of the nitration of the aromatic ring with nitric acid; 108.7; 102.3; -17.9
- C#CC1C=C1c1ccc(C(F)(F)F)cc1[N+](=O)[O-] + water (O) = C#CC1C=C1c1ccc(C(F)(F)F)cc1 + nitric acid (O[N+](=O)[O-]): reverse of the nitration of the aromatic ring with nitric acid; 104.4; 96.9; -17.0
- C#CC1(Cl)C=C1c1ccc(C(F)(F)F)cc1 + hydrogen chloride (Cl) = C#CC1C=C1c1ccc(C(F)(F)F)cc1 + chlorine (ClCl): reverse of the chlorination of a saturated carbon; 126.9; 124.0; -21.7
- COC(=O)C1C=COC1Cl + hydrogen chloride (Cl) = COC(=O)C1C=COC1 + chlorine (ClCl): reverse of the chlorination of a saturated carbon; 132.1; 128.6; -22.5
- COC(=O)C1COCC1O = COC(=O)C1C=COC1 + water (O): reverse of the addition of water to the C=C bond; 33.2; -16.0; 2.8
- ethane (CC) + O=CNC1CCN(S)C1 = CC(=O)NC1CCN(S)C1 + methane (C): reverse of the exchange of groups with methane; -37.4; -36.5; 6.4
- CC(=O)NC1CN(S)CC1Cl + hydrogen chloride (Cl) = CC(=O)NC1CCN(S)C1 + chlorine (ClCl): reverse of the chlorination of a saturated carbon; 119.2; 116.2; -20.3
- NC(=O)c1nc(CCCl)co1 + hydrogen chloride (Cl) = CCc1coc(C(N)=O)n1 + chlorine (ClCl): reverse of the chlorination of a saturated carbon; 118.5; 115.0; -20.1
- CCc1coc(C(=O)O)n1 + ammonia (N) = CCc1coc(C(N)=O)n1 + water (O): reverse of the hydrolysis of the C(=O)-N bond; -20.2; -22.3; 3.9
- COC(C)=N + methyl acetate (COC(C)=O) = COC(=N)CC(=O)OC + methane (C): reverse of the exchange of groups with methane; -2.3; 10.0; -1.8
- COC(=O)CC(=N)OCCl + hydrogen chloride (Cl) = COC(=N)CC(=O)OC + chlorine (ClCl): reverse of the chlorination of a saturated carbon; 116.5; 114.4; -20.0
- COCCC=CC1CC=CCC1 = C=CC=CCCOC + 1,3-butadiene (C=CC=C): reverse of the Diels-Alder reaction with 1,3-butadiene; 148.5; 87.9; -15.4
- C=CCC(O)CCOC = C=CC=CCCOC + water (O): reverse of the addition of water to the C=C bond; 34.5; -14.9; 2.6
- CCOC(O)(Cc1nnc(C=O)s1)CC(O)F = CCOC(O)(C=CF)Cc1nnc(C=O)s1 + water (O): reverse of the addition of water to the C=C bond; 78.9; 29.2; -5.1
- C=CF + CCOC(C)(O)Cc1nnc(C=O)s1 = CCOC(O)(C=CF)Cc1nnc(C=O)s1 + methane (C): reverse of the exchange of groups with methane; -7.2; 0.7; -0.1